## Molecules in contact (calculated, gas phase, best geometry found, against the relaxed molecules far apart, ±0.004 eV)

pair                                interaction energy (eV)
CC#CC(C)=S with toluene, Cc1ccccc1  -0.249